Conformers of N#CC[P@@H]COC(F)(F)F, computed (isolated molecules, atoms numbered as in the SMILES, hydrogens last, ±0.4 kJ/mol)

| conformer | shape | relative energy (kJ/mol) |
| --- | --- | --- |
| 1 | C2-C3-P4-C5 68°; C3-P4-C5-O6 49°; P4-C5-O6-C7 -179°; C5-O6-C7-F8 180° | 0.0 |
| 2 | C2-C3-P4-C5 -50°; C3-P4-C5-O6 -75°; P4-C5-O6-C7 177°; C5-O6-C7-F8 178° | 1.7 |
| 3 | C2-C3-P4-C5 -169°; C3-P4-C5-O6 49°; P4-C5-O6-C7 -179°; C5-O6-C7-F8 -61° | 3.5 |
| 4 | C2-C3-P4-C5 -48°; C3-P4-C5-O6 178°; P4-C5-O6-C7 176°; C5-O6-C7-F8 180° | 8.2 |
| 5 | C2-C3-P4-C5 -74°; C3-P4-C5-O6 48°; P4-C5-O6-C7 -177°; C5-O6-C7-F8 -180° | 9.1 |